## Computed conformers of O=C(N[C@@H]1C[C@@H](F)CO1)[C@@]1(C(F)F)CC[C@@H]1CCn1cnnn1 (isolated molecules, atoms numbered as in the SMILES, hydrogens last, ±0.1 kcal/mol)

| conformer | shape | energy above the lowest (kcal/mol) |
| --- | --- | --- |
| 1 | O1-C2-N3-C4 14°; C2-N3-C4-C5 -150°; O1-C2-C10-C11 -72°; C2-C10-C11-F12 177°; C15-C16-C17-C18 -175° | 0.00 |
| 2 | O1-C2-N3-C4 -9°; C2-N3-C4-C5 60°; O1-C2-C10-C11 121°; C2-C10-C11-F12 -49°; C15-C16-C17-C18 180° | 1.52 |
| 3 | O1-C2-N3-C4 2°; C2-N3-C4-C5 -66°; O1-C2-C10-C11 68°; C2-C10-C11-F12 64°; C15-C16-C17-C18 66° | 2.19 |
| 4 | O1-C2-N3-C4 6°; C2-N3-C4-C5 -137°; O1-C2-C10-C11 -106°; C2-C10-C11-F12 -60°; C15-C16-C17-C18 -178°; hydrogen bond N3-H···N23 2.21 Å | 2.55 |
| 5 | O1-C2-N3-C4 10°; C2-N3-C4-C5 -68°; O1-C2-C10-C11 -65°; C2-C10-C11-F12 176°; C15-C16-C17-C18 80° | 3.16 |